Computed bond lengths and angles of Cc1ccc([C@H](Cl)CC(F)(F)F)cc1 (isolated molecules, atoms numbered as in the SMILES, hydrogens last)

bond: length (Å)
C1-C2: 1.502
C2:C3: 1.392
C3:C4: 1.392
C4:C5: 1.389
C5-C6: 1.500
C6-Cl7: 1.803
C6-C8: 1.525
C8-C9: 1.509
C9-F10: 1.338
C9-F11: 1.334
C9-F12: 1.342
C5:C13: 1.394
C13:C14: 1.386
C14:C2: 1.397

angle: value (degrees)
C1-C2-C3: 121.1
C1-C2-C14: 120.7
C3-C2-C14: 118.2
C2-C3-C4: 120.9
C3-C4-C5: 120.5
C4-C5-C6: 119.7
C4-C5-C13: 119.0
C6-C5-C13: 121.3
C5-C6-Cl7: 110.4
C5-C6-C8: 114.7
Cl7-C6-C8: 106.8
C6-C8-C9: 113.5
C8-C9-F10: 110.3
C8-C9-F11: 113.1